# Computed geometry (gas phase, Å, at the energy minimum)

## NCn1cc2cnccc2c1B(O)OC(=O)Nc1nnno1, C10H10BN7O4

32
NCn1cc2cnccc2c1B(O)OC(=O)Nc1nnno1 C10H10BN7O4
N 2.4322 3.2561 0.0119
C 1.3110 3.1974 0.8963
N 1.0258 1.8723 1.4806
C 1.3154 1.5690 2.7591
C 0.9555 0.2375 2.9822
C 1.0224 -0.6121 4.1088
N 0.6118 -1.8566 4.0720
C 0.1055 -2.3263 2.8898
C -0.0104 -1.6002 1.7340
C 0.4251 -0.2548 1.7557
C 0.4745 0.7882 0.8089
B 0.0368 0.8014 -0.6466
O 0.2345 1.8467 -1.4798
O -0.6063 -0.3862 -1.0902
C -1.0684 -0.5340 -2.3333
O -1.0009 0.2670 -3.2307
N -1.6553 -1.7771 -2.4445
C -2.2622 -2.2820 -3.5548
N -2.8385 -3.4527 -3.5756
N -3.2995 -3.5453 -4.8599
N -3.0379 -2.5478 -5.5513
O -2.3073 -1.6241 -4.6862
H 2.2476 2.7414 -0.8367
H 3.2738 2.9043 0.4445
H 1.4736 3.8595 1.7437
H 0.4237 3.5189 0.3607
H 1.7408 2.3051 3.4199
H 1.4228 -0.2534 5.0503
H -0.2174 -3.3581 2.9143
H -0.4202 -2.0526 0.8444
H -0.1283 1.6630 -2.3597
H -1.6801 -2.3646 -1.6278

Rotational constants (GHz): 0.501, 0.140, 0.111

## NCn1ccc(C(=O)[C@H]2Cc3nscc3N2CCO)c1, C13H16N4O2S

36
NCn1ccc(C(=O)[C@H]2Cc3nscc3N2CCO)c1 C13H16N4O2S
N -0.4121 4.3678 1.8678
C -0.4397 4.3539 0.4307
N -0.2876 3.0392 -0.1890
C 0.9119 2.3953 -0.3784
C 0.6579 1.1064 -0.7698
C -0.7651 0.9606 -0.8217
C -1.5962 -0.2098 -1.1225
O -2.7988 -0.1216 -1.2954
C -0.9248 -1.5737 -1.1909
C -0.0380 -1.7493 -2.4541
C 1.0972 -2.5597 -1.9029
N 2.0697 -3.2239 -2.4704
S 2.9826 -3.9101 -1.2707
C 2.0516 -3.3011 0.0461
C 1.0367 -2.5586 -0.4872
N -0.0311 -1.7923 -0.0362
C -0.6486 -2.1059 1.2424
C 0.1092 -1.4489 2.3812
O 0.0569 -0.0404 2.3037
C -1.3027 2.1796 -0.4532
H 0.4687 4.0175 2.2183
H -1.1421 3.7821 2.2503
H 0.3618 4.9847 0.0534
H -1.3877 4.7601 0.0862
H 1.8437 2.9123 -0.2265
H 1.4039 0.3671 -1.0049
H -1.7292 -2.3162 -1.1982
H -0.5777 -2.2477 -3.2545
H 0.3151 -0.7874 -2.8281
H 2.3003 -3.5178 1.0710
H -1.6662 -1.7145 1.2297
H -0.6971 -3.1919 1.3953
H -0.3442 -1.7303 3.3306
H 1.1471 -1.7990 2.3876
H 0.3095 0.2078 1.4061
H -2.3349 2.4654 -0.3458

Rotational constants (GHz): 0.565, 0.188, 0.181

## NCn1cccc1/C=N/O, C6H9N3O

19
NCn1cccc1/C=N/O C6H9N3O
N 0.9377 1.9662 0.8955
C 1.2432 1.1150 -0.2191
N 0.8146 -0.2801 -0.0921
C 1.6635 -1.3147 0.1775
C 0.9385 -2.4818 0.2784
C -0.4122 -2.1394 0.0627
C -0.4696 -0.7724 -0.1598
C -1.6654 -0.0105 -0.4108
N -1.6861 1.2674 -0.5081
O -2.9981 1.7035 -0.7586
H -0.0648 2.0772 0.9690
H 1.2856 1.5732 1.7588
H 2.3203 1.0783 -0.3673
H 0.7793 1.5320 -1.1078
H 2.7212 -1.1365 0.2680
H 1.3399 -3.4593 0.4777
H -1.2630 -2.7996 0.0651
H -2.5892 -0.5741 -0.5110
H -2.8953 2.6557 -0.8180

Rotational constants (GHz): 2.090, 1.060, 0.737

## NCn1cccc1/C=N\O, C6H9N3O

19
NCn1cccc1/C=N\O C6H9N3O
N -1.3443 -1.6318 -1.6042
C -1.2866 -0.1975 -1.4807
N -0.8134 0.3174 -0.2018
C -1.6370 0.7511 0.7936
C -0.8777 1.0332 1.9074
C 0.4637 0.7475 1.5812
C 0.4905 0.2994 0.2669
C 1.5618 -0.1199 -0.6039
N 2.8170 -0.2545 -0.3630
O 3.1315 0.0678 0.9608
H -1.9229 -2.0297 -0.8772
H -0.4251 -2.0429 -1.5158
H -2.2846 0.2104 -1.6219
H -0.6548 0.1977 -2.2726
H -2.6976 0.8305 0.6269
H -1.2490 1.4096 2.8441
H 1.3265 0.8602 2.2086
H 1.3234 -0.3646 -1.6313
H 4.0788 -0.0840 0.9828

Rotational constants (GHz): 1.960, 1.101, 0.747

## NCn1cnc(OC(F)(F)F)n1, C4H5F3N4O

17
NCn1cnc(OC(F)(F)F)n1 C4H5F3N4O
N -0.9363 2.6663 0.0595
C -1.2332 1.6207 -0.8704
N -0.2873 0.5056 -0.8722
C 0.6028 0.1238 -1.7961
N 1.3106 -0.9108 -1.3714
C 0.7858 -1.1030 -0.1491
O 1.2804 -2.1130 0.6115
C 0.7218 -2.3513 1.8275
F 1.3674 -3.3811 2.3405
F 0.8478 -1.3210 2.6529
F -0.5646 -2.6587 1.7410
N -0.1788 -0.2883 0.2223
H -0.0297 3.0744 -0.1202
H -0.9374 2.3101 1.0052
H -1.2402 2.0109 -1.8858
H -2.2118 1.2069 -0.6435
H 0.7027 0.6087 -2.7517

Rotational constants (GHz): 1.959, 0.557, 0.482

## NCn1cncc1B(O)OCCCc1cccc2c1OCC2, C15H20BN3O3

42
NCn1cncc1B(O)OCCCc1cccc2c1OCC2 C15H20BN3O3
N -2.1798 -1.6597 -0.9336
C -3.1705 -1.0937 -0.0579
N -4.2098 -0.2897 -0.6982
C -5.4946 -0.6777 -0.8693
N -6.2299 0.2331 -1.4740
C -5.3649 1.2668 -1.6995
C -4.0957 0.9863 -1.2344
B -2.8234 1.8531 -1.3014
O -2.9655 3.1497 -1.7048
O -1.6230 1.2850 -0.9708
C -0.4064 2.0278 -0.9661
C 0.7412 1.0698 -0.7389
C 0.6282 0.3267 0.5919
C 1.7425 -0.6592 0.7757
C 1.5764 -2.0282 0.5489
C 2.6276 -2.9296 0.7001
C 3.8938 -2.4854 1.0824
C 4.0784 -1.1322 1.3102
C 3.0151 -0.2549 1.1533
O 3.3532 1.0488 1.3959
C 4.6435 1.0182 2.0463
C 5.2937 -0.3192 1.6698
H -2.6113 -2.2535 -1.6287
H -1.6883 -0.9157 -1.4111
H -2.6691 -0.4677 0.6753
H -3.6870 -1.8950 0.4669
H -5.8473 -1.6349 -0.5210
H -5.6853 2.1728 -2.1851
H -2.1468 3.6432 -1.7581
H -0.2788 2.5418 -1.9233
H -0.4427 2.7762 -0.1690
H 1.6781 1.6295 -0.7668
H 0.7686 0.3484 -1.5587
H 0.6416 1.0548 1.4064
H -0.3223 -0.2033 0.6311
H 0.5964 -2.3854 0.2554
H 2.4581 -3.9818 0.5218
H 4.7097 -3.1861 1.1978
H 5.1964 1.8918 1.7150
H 4.4750 1.0797 3.1227
H 5.8681 -0.7360 2.4943
H 5.9568 -0.2148 0.8093

Rotational constants (GHz): 0.671, 0.117, 0.103